# Computed tautomeric equilibria (gas phase, 298.15 K, from a machine-learned potential, ±3 kJ/mol)

tautomer A: tautomer B; ΔH (A to B) (kJ/mol); ΔG (A to B) (kJ/mol); B at equilibrium (%)
CC(=O)c1c[nH]c(-c2ccccc2)n1: C=C(O)C1C=NC(c2ccccc2)=N1; 132; 134; <1
CC(=O)c1c[nH]c(-c2ccccc2)n1: CC(=O)c1cnc(-c2ccccc2)[nH]1; -9; -9; 98
CC(=O)c1c[nH]c(-c2ccccc2)n1: CC(=O)C1C=NC(c2ccccc2)=N1; 82; 82; <1
CC(=O)c1c[nH]c(-c2ccccc2)n1: C=C(O)c1c[nH]c(-c2ccccc2)n1; 46; 50; <1